## Bonds broken and formed, computed (gas phase, 298.15 K, bond dissociation enthalpies in kJ/mol, ±2 kJ/mol)

N#Cc1ccc(C#[N+][O-])cc1 + BrBr (bromine) -> [O-][N+]#CBr + N#Cc1ccc(Br)cc1: ΔH 47.7 kJ/mol
  broken: C-C in N#Cc1ccc(C#[N+][O-])cc1 458.2, Br-Br in BrBr (bromine) 192.5
  formed: C-Br in [O-][N+]#CBr 261.3, C-Br in N#Cc1ccc(Br)cc1 341.7

O=C1NC([N+](=O)[O-])C1c1ccc([N+](=O)[O-])cc1 + Cl (hydrogen chloride) -> O=C1NC([N+](=O)[O-])C1c1ccc([N+](=O)[O-])c(Cl)c1 + [H][H] (hydrogen): ΔH 93.6 kJ/mol
  broken: C-H in O=C1NC([N+](=O)[O-])C1c1ccc([N+](=O)[O-])cc1 484.5, Cl-H in Cl (hydrogen chloride) 431.1
  formed: C-Cl in O=C1NC([N+](=O)[O-])C1c1ccc([N+](=O)[O-])c(Cl)c1 386.6, H-H in [H][H] (hydrogen) 435.4

CN(C)c1cnn[nH]1 + ClCl (chlorine) -> CN(C)c1[nH]nnc1Cl + Cl (hydrogen chloride): ΔH -101.0 kJ/mol
  broken: C-H in CN(C)c1cnn[nH]1 500.3, Cl-Cl in ClCl (chlorine) 242.0
  formed: C-Cl in CN(C)c1[nH]nnc1Cl 412.2, H-Cl in Cl (hydrogen chloride) 431.1

COP(=O)(OC)OC(C)CC#N + [H][H] (hydrogen) -> C (methane) + COP(=O)(OC)OCCC#N: ΔH -32.0 kJ/mol
  broken: C-C in COP(=O)(OC)OC(C)CC#N 387.7, H-H in [H][H] (hydrogen) 435.4
  formed: C-H in C (methane) 438.0, C-H in COP(=O)(OC)OCCC#N 417.1

CSc1cccc(OCCl)c1 + O (water) -> Oc1cccc(OCCl)c1 + CS (methanethiol): ΔH 31.4 kJ/mol
  broken: C-S in CSc1cccc(OCCl)c1 362.1, O-H in O (water) 496.4
  formed: C-O in Oc1cccc(OCCl)c1 466.8, S-H in CS (methanethiol) 360.3